Bond lengths and angles, calculated (isolated molecules, atoms numbered as in the SMILES, hydrogens last)

Cc1cccc(S(=O)(=O)Nc2nnco2)c1:

| bond | length (Å) |
| --- | --- |
| C1-C2 | 1.502 |
| C2:C3 | 1.395 |
| C3:C4 | 1.391 |
| C4:C5 | 1.388 |
| C5:C6 | 1.391 |
| C6-S7 | 1.755 |
| S7=O8 | 1.419 |
| S7=O9 | 1.422 |
| S7-N10 | 1.678 |
| N10-C11 | 1.379 |
| C11:N12 | 1.290 |
| N12:N13 | 1.404 |
| N13:C14 | 1.283 |
| C14:O15 | 1.361 |
| C6:C16 | 1.391 |
| C16:C2 | 1.394 |
| O15:C11 | 1.347 |
| C1-H17 | 1.088 |
| C1-H18 | 1.088 |
| C1-H19 | 1.091 |
| C3-H20 | 1.082 |
| C4-H21 | 1.080 |
| C5-H22 | 1.080 |
| N10-H23 | 1.012 |
| C14-H24 | 1.074 |
| C16-H25 | 1.082 |

| angle | value (degrees) |
| --- | --- |
| C1-C2-C3 | 121.1 |
| C1-C2-C16 | 120.5 |
| C3-C2-C16 | 118.4 |
| C2-C3-C4 | 121.5 |
| C3-C4-C5 | 120.2 |
| C4-C5-C6 | 118.3 |
| C5-C6-S7 | 119.2 |
| C5-C6-C16 | 121.9 |
| S7-C6-C16 | 118.9 |
| C6-S7-O8 | 108.6 |
| C6-S7-O9 | 109.5 |
| C6-S7-N10 | 104.2 |
| O8-S7-O9 | 122.9 |
| O8-S7-N10 | 106.7 |

Cc1cccc(S(C)(=O)=O)c1/N=N/c1ccncc1:

| bond | length (Å) |
| --- | --- |
| C1-C2 | 1.501 |
| C2:C3 | 1.392 |
| C3:C4 | 1.390 |
| C4:C5 | 1.387 |
| C5:C6 | 1.393 |
| C6-S7 | 1.781 |
| S7-C8 | 1.765 |
| S7=O9 | 1.433 |
| S7=O10 | 1.433 |
| C6:C11 | 1.400 |
| C11-N12 | 1.425 |
| N12=N13 | 1.247 |
| N13-C14 | 1.424 |
| C14:C15 | 1.388 |
| C15:C16 | 1.389 |
| C16:N17 | 1.335 |
| N17:C18 | 1.337 |
| C18:C19 | 1.388 |
| C11:C2 | 1.399 |
| C19:C14 | 1.389 |
| C1-H20 | 1.087 |
| C1-H21 | 1.089 |
| C1-H22 | 1.090 |
| C3-H23 | 1.082 |
| C4-H24 | 1.080 |
| C5-H25 | 1.080 |
| C8-H26 | 1.088 |
| C8-H27 | 1.085 |
| C8-H28 | 1.086 |
| C15-H29 | 1.080 |
| C16-H30 | 1.082 |
| C18-H31 | 1.082 |
| C19-H32 | 1.079 |

| angle | value (degrees) |
| --- | --- |
| C1-C2-C3 | 121.4 |
| C1-C2-C11 | 120.2 |
| C3-C2-C11 | 118.4 |
| C2-C3-C4 | 121.4 |
| C3-C4-C5 | 119.9 |
| C4-C5-C6 | 119.8 |
| C5-C6-S7 | 116.3 |
| C5-C6-C11 | 119.9 |
| S7-C6-C11 | 123.6 |
| C6-S7-C8 | 104.6 |
| C6-S7-O9 | 106.6 |
| C6-S7-O10 | 108.8 |
| C8-S7-O9 | 107.2 |
| C8-S7-O10 | 108.7 |